Bonds broken and formed, computed (isolated molecules, 298.15 K, bond dissociation enthalpies in kJ/mol, ±1.9 kJ/mol)

N=CC=CCCO + water (O) → N=CC=CC(O)CO + hydrogen ([H][H]): ΔH 75 kJ/mol
  broken: C-H in N=CC=CCCO 352, O-H in water (O) 496
  formed: C-O in N=CC=CC(O)CO 338, H-H in hydrogen ([H][H]) 435

N#CCCCCCl + hydrogen ([H][H]) → CCC#N + chloroethane (CCCl): ΔH -40 kJ/mol
  broken: C-C in N#CCCCCCl 380, H-H in hydrogen ([H][H]) 435
  formed: C-H in CCC#N 430, C-H in chloroethane (CCCl) 425

C=CC(N)OC(C)=O + hydrogen bromide (Br) → C=CBr + CC(=O)OCN: ΔH 44 kJ/mol
  broken: C-C in C=CC(N)OC(C)=O 416, Br-H in hydrogen bromide (Br) 365
  formed: C-Br in C=CBr 334, C-H in CC(=O)OCN 403

NCCO[N+](=O)[O-] + water (O) → hydroxylamine (NO) + ethyl nitrate (CCO[N+](=O)[O-]): ΔH 163 kJ/mol
  broken: N-C in NCCO[N+](=O)[O-] 364, O-H in water (O) 496
  formed: N-O in hydroxylamine (NO) 266, C-H in ethyl nitrate (CCO[N+](=O)[O-]) 431